Reaction thermochemistry, calculated (isolated molecules, 298.15 K, ±0.4 to 1 kcal/mol)

| reaction | type | heat of reaction (kcal/mol) | ΔG (kcal/mol) | log10 K |
| --- | --- | --- | --- | --- |
| OC(Br)COC(F)(F)F + C → CC(O)Br + COC(F)(F)F | exchange of groups with methane | 1.8 | -0.9 | 0.6 |
| OC(Br)COC(F)(F)F + N → NC(O)COC(F)(F)F + Br | exchange of bromine for amino | -2.0 | -1.7 | 1.2 |
| OC(Br)COC(F)(F)F + ClCl → OC(Cl)(Br)COC(F)(F)F + Cl | chlorination of a saturated carbon | -26.6 | -25.9 | 19.0 |
| OC(Br)COC(F)(F)F → FC(F)(F)OC=CBr + O | loss of water | 14.7 | 3.1 | -2.3 |
| OC(CCF)Oc1ccccc1 → FCC=COc1ccccc1 + O | loss of water | 18.1 | 6.0 | -4.4 |
| OC(CCF)Oc1ccccc1 + C → CC(O)Oc1ccccc1 + CCF | exchange of groups with methane | 2.7 | 0.0 | -0.0 |
| OC(CCF)Oc1ccccc1 + O[N+](=O)[O-] → O=[N+]([O-])c1ccc(OC(O)CCF)cc1 + O | nitration of the aromatic ring with nitric acid | -30.6 | -29.4 | 21.6 |
| OC(CCF)Oc1ccccc1 → O=C(CCF)Oc1ccccc1 + [H][H] | loss of hydrogen from the alcohol | 7.3 | -2.1 | 1.5 |
| OC(CCF)c1ccc(Cl)cc1 + ClCl → OC(CCF)c1ccc(Cl)c(Cl)c1 + Cl | chlorination of the aromatic ring | -27.2 | -26.5 | 19.4 |
| OC(CCF)c1ccc(Cl)cc1 + ClCl → OC(Cl)(CCF)c1ccc(Cl)cc1 + Cl | chlorination of a saturated carbon | -33.5 | -31.9 | 23.4 |
| OC(CCF)c1ccc(Cl)cc1 + ClCl → OC(CCF)c1ccc(Cl)cc1Cl + Cl | chlorination of the aromatic ring | -29.2 | -27.9 | 20.4 |
| OC(CCF)c1ccc(Cl)cc1 + ClCl → OC(CC(F)Cl)c1ccc(Cl)cc1 + Cl | chlorination of a saturated carbon | -31.4 | -30.5 | 22.4 |
| OC(CCl)CCc1ccccc1 + C → CCCl + OCCCc1ccccc1 | exchange of groups with methane | 8.1 | 5.3 | -3.9 |
| OC(CCl)CCc1ccccc1 → ClC=CCCc1ccccc1 + O | loss of water | 13.0 | 1.4 | -1.0 |
| OC(CCl)CCc1ccccc1 → C=C(O)CCc1ccccc1 + Cl | loss of hydrogen chloride | 11.0 | 0.1 | -0.1 |
| OC(CCl)CCc1ccccc1 + O[N+](=O)[O-] → O=[N+]([O-])c1ccccc1CCC(O)CCl + O | nitration of the aromatic ring with nitric acid | -27.7 | -25.8 | 18.9 |
| OC(CCl)CCl → O=C(CCl)CCl + [H][H] | loss of hydrogen from the alcohol | 21.3 | 12.3 | -9.0 |
| OC(CCl)CCl + O → OCC(O)CCl + Cl | exchange of chlorine for hydroxyl | 4.4 | 5.0 | -3.7 |
| OC(CCl)CCl + C → CC(O)CCl + CCl | exchange of groups with methane | 3.3 | 1.9 | -1.4 |
| OC(CCl)CCl → ClC=CCCl + O | loss of water | 13.3 | 1.7 | -1.2 |
| OC(CS)CCl + ClCl → OC(CS)C(Cl)Cl + Cl | chlorination of a saturated carbon | -26.8 | -26.1 | 19.2 |
| OC(CS)CCl → SCC=CCl + O | loss of water | 12.8 | 1.0 | -0.7 |
| OC(CS)CCl → O=C(CS)CCl + [H][H] | loss of hydrogen from the alcohol | 19.5 | 10.0 | -7.3 |
| OC(CS)CCl + C → CCS + OCCCl | exchange of groups with methane | 7.0 | 4.5 | -3.3 |
| OC(CS)Cc1ccccc1 + C → CC(O)CS + Cc1ccccc1 | exchange of groups with methane | 3.0 | 0.2 | -0.1 |
| OC(CS)Cc1ccccc1 + ClCl → OC(CS)Cc1ccccc1Cl + Cl | chlorination of the aromatic ring | -29.3 | -28.7 | 21.0 |
| OC(CS)Cc1ccccc1 + O[N+](=O)[O-] → O=[N+]([O-])c1cccc(CC(O)CS)c1 + O | nitration of the aromatic ring with nitric acid | -30.7 | -28.7 | 21.1 |
| OC(CS)Cc1ccccc1 → SC=CCc1ccccc1 + O | loss of water | 12.2 | 0.3 | -0.3 |
| OC(Cc1ccccc1)C(F)F → FC(F)C=Cc1ccccc1 + O | loss of water | 9.3 | -2.6 | 1.9 |
| OC(Cc1ccccc1)C(F)F → FC(F)=CCc1ccccc1 + O | loss of water | 16.5 | 4.7 | -3.5 |
| OC(Cc1ccccc1)C(F)F + ClCl → OC(Cc1ccccc1)C(F)(F)Cl + Cl | chlorination of a saturated carbon | -29.1 | -28.4 | 20.8 |
| OC(Cc1ccccc1)C(F)F + O[N+](=O)[O-] → O=[N+]([O-])c1ccc(CC(O)C(F)F)cc1 + O | nitration of the aromatic ring with nitric acid | -30.6 | -29.1 | 21.3 |
| OC(Cc1ccccc1)C1CC1 → O=C(Cc1ccccc1)C1CC1 + [H][H] | loss of hydrogen from the alcohol | 12.6 | 3.7 | -2.7 |
| OC(Cc1ccccc1)C1CC1 + ClCl → OC(C1CC1)C(Cl)c1ccccc1 + Cl | chlorination of a saturated carbon | -30.2 | -29.3 | 21.5 |
| OC(Cc1ccccc1)C1CC1 → C(Cc1ccccc1)=C1CC1 + O | loss of water | 21.5 | 9.7 | -7.1 |
| OC(Cc1ccccc1)C1CC1 + ClCl → OC(Cc1cccc(Cl)c1)C1CC1 + Cl | chlorination of the aromatic ring | -29.7 | -29.0 | 21.2 |
| OC(Cc1ccccc1)CC1CC1 + O[N+](=O)[O-] → O=[N+]([O-])c1ccccc1CC(O)CC1CC1 + O | nitration of the aromatic ring with nitric acid | -28.2 | -26.3 | 19.3 |
| OC(Cc1ccccc1)CC1CC1 + ClCl → OC(Cl)(Cc1ccccc1)CC1CC1 + Cl | chlorination of a saturated carbon | -35.4 | -34.0 | 24.9 |
| OC(Cc1ccccc1)CC1CC1 + ClCl → OC(Cc1ccccc1Cl)CC1CC1 + Cl | chlorination of the aromatic ring | -29.4 | -28.5 | 20.9 |
| OC(Cc1ccccc1)CC1CC1 → C(=Cc1ccccc1)CC1CC1 + O | loss of water | 9.7 | -2.0 | 1.5 |
| OC(Cc1ccccc1)Cc1ccc(Cl)cc1 + ClCl → OC(Cc1ccc(Cl)cc1)Cc1ccccc1Cl + Cl | chlorination of the aromatic ring | -30.0 | -28.8 | 21.1 |
| OC(Cc1ccccc1)Cc1ccc(Cl)cc1 + ClCl → OC(Cl)(Cc1ccccc1)Cc1ccc(Cl)cc1 + Cl | chlorination of a saturated carbon | -34.8 | -33.4 | 24.5 |
| OC(Cc1ccccc1)Cc1ccc(Cl)cc1 + ClCl → OC(Cc1ccc(Cl)cc1)C(Cl)c1ccccc1 + Cl | chlorination of a saturated carbon | -30.3 | -28.9 | 21.2 |
| OC(Cc1ccccc1)Cc1ccc(Cl)cc1 → O=C(Cc1ccccc1)Cc1ccc(Cl)cc1 + [H][H] | loss of hydrogen from the alcohol | 15.1 | 6.6 | -4.8 |
| OC(Cl)CS + C → CCS + OCCl | exchange of groups with methane | 9.4 | 6.6 | -4.8 |
| OC(Cl)CS → OC=CS + Cl | loss of hydrogen chloride | 13.9 | 3.0 | -2.2 |
| OC(Cl)CS → O=C(Cl)CS + [H][H] | loss of hydrogen from the alcohol | 15.3 | 5.8 | -4.3 |
| OC(Cl)CS → SC=CCl + O | loss of water | 14.1 | 2.6 | -1.9 |